Reaction enthalpies from bond strengths (computed, isolated molecules, 298.15 K, bond dissociation enthalpies in kJ/mol, machine-learned potential, ±3 kJ/mol):

O=C(C=CC(O)c1ccc([N+](=O)[O-])cc1)CCl + O -> O=C(O)CCl + C=CC(O)c1ccc([N+](=O)[O-])cc1; broken C-C in O=C(C=CC(O)c1ccc([N+](=O)[O-])cc1)CCl 401.4, O-H in O 496.4; formed C-O in O=C(O)CCl 449.1, C-H in C=CC(O)c1ccc([N+](=O)[O-])cc1 466.1; ΔH 897.8 - 915.2 = -17.4 kJ/mol

O=C(C=CC(O)c1ccncc1)B(O)O + OO -> OC=CC(O)c1ccncc1 + O=C(O)B(O)O; broken C-C in O=C(C=CC(O)c1ccncc1)B(O)O 388.5, O-O in OO 209.5; formed C-O in OC=CC(O)c1ccncc1 465.8, C-O in O=C(O)B(O)O 442.8; ΔH 598.0 - 908.6 = -310.6 kJ/mol

O=C(C=CCO)CF + N -> NC(=O)C=CCO + CF; broken C-C in O=C(C=CCO)CF 345.7, N-H in N 448.6; formed C-N in NC(=O)C=CCO 412.0, C-H in CF 422.7; ΔH 794.3 - 834.7 = -40.4 kJ/mol

O=C(C=CCO)Cc1ccccc1 + F -> O=C(C=CCF)Cc1ccccc1 + O; broken C-O in O=C(C=CCO)Cc1ccccc1 319.5, F-H in F 570.3; formed C-F in O=C(C=CCF)Cc1ccccc1 394.0, O-H in O 496.4; ΔH 889.8 - 890.4 = -0.6 kJ/mol